Computed positions (Å), displacements from the relaxed shape (Å), forces (eV/Å, ±0.009) and work on the way back, half of force times distance (eV), distorted molecules. Atoms in the order of the SMILES, hydrogens last

# CO[C@H](Cc1ccco1)C(=O)O

22
positions, displacements, forces, work
C -1.93 -1.60 -0.69 0.03 -0.03 -0.03 -1.11 0.26 1.47 0.04
O -1.42 -0.89 0.44 -0.02 0.00 -0.02 0.35 0.20 0.34 0.01
C -1.38 0.54 0.33 0.01 0.02 0.01 0.39 -1.31 0.00 0.01
C -0.41 1.03 -0.72 0.01 0.00 0.04 -0.82 0.68 -1.69 0.04
C 0.96 0.51 -0.60 0.01 0.01 -0.02 -0.59 0.24 0.42 0.01
C 2.01 0.92 0.13 -0.01 0.01 -0.02 1.60 0.53 1.18 0.02
C 3.06 -0.10 -0.04 0.02 -0.03 0.00 -2.62 1.87 -0.07 0.05
C 2.49 -0.99 -0.86 -0.03 0.01 0.01 1.26 -2.05 -0.85 0.03
O 1.23 -0.66 -1.19 -0.01 0.02 0.02 0.04 -0.61 -0.56 0.01
C -0.98 1.10 1.67 0.01 0.00 -0.01 -0.53 -1.52 0.29 0.00
O -0.86 2.26 1.82 -0.05 -0.02 -0.01 0.42 1.41 0.48 0.03
O -0.85 0.20 2.66 0.02 -0.02 -0.01 0.33 1.76 0.41 0.02
H -2.91 -1.18 -0.91 0.03 -0.02 -0.01 -0.04 -0.14 -0.25 0.00
H -1.28 -1.48 -1.51 0.02 0.01 0.01 0.73 -0.19 -1.02 0.00
H -2.06 -2.64 -0.37 -0.01 -0.03 0.00 0.27 0.47 -0.29 0.01
H -2.37 0.89 0.13 0.03 0.00 0.03 -0.54 0.36 -0.23 0.01
H -0.41 2.14 -0.70 0.00 0.03 -0.01 0.03 -0.71 0.08 0.01
H -0.81 0.73 -1.73 -0.01 -0.03 0.01 0.37 0.31 0.74 0.00
H 2.06 1.82 0.77 0.00 0.02 0.01 -0.05 -0.73 -0.64 0.01
H 4.01 -0.04 0.38 -0.02 0.04 -0.01 1.48 -0.26 0.49 0.02
H 2.92 -1.91 -1.30 0.02 0.00 0.00 -0.74 0.86 0.35 0.01
H -1.05 -0.64 2.30 -0.02 0.02 0.02 -0.23 -1.40 -0.65 0.02

Sum of the work: 0.36 eV. Energy above the relaxed shape: 0.34 eV

# CN(C)CNC(=O)[C@H](N)Cl

22
positions, displacements, forces, work
C 1.49 0.48 -2.87 0.03 -0.05 -0.10 -0.37 0.38 2.13 0.12
N 0.45 0.32 -1.81 -0.01 -0.09 -0.09 3.11 3.20 2.35 0.27
C -0.03 -0.98 -1.70 0.13 -0.07 0.06 -4.67 0.84 -3.90 0.45
C 1.17 0.68 -0.39 0.09 0.01 0.04 -6.68 5.16 -4.30 0.36
N 0.11 0.91 0.61 0.04 0.06 0.02 0.76 0.11 -1.55 0.00
C -0.17 -0.03 1.45 0.01 0.06 -0.08 0.49 -6.42 5.38 0.41
O 0.45 -1.16 1.75 -0.05 -0.08 0.02 -1.72 4.77 -1.92 0.17
C -1.43 0.18 2.36 -0.02 0.00 -0.02 -0.98 2.66 1.59 0.01
N -1.31 -0.39 3.71 -0.04 0.05 0.09 4.31 -2.18 -3.64 0.30
Cl -2.83 -0.44 1.34 0.00 0.01 -0.01 -0.08 -0.27 -0.07 0.00
H 1.93 1.48 -2.72 0.04 -0.05 0.04 -0.19 -0.46 -0.46 0.00
H 0.93 0.40 -3.76 -0.05 0.02 -0.02 0.10 -0.08 -1.11 -0.01
H 2.29 -0.28 -2.77 0.02 -0.07 -0.10 -0.19 0.05 -0.30 -0.01
H 0.72 -1.67 -1.61 0.14 0.04 0.01 1.46 -2.33 0.58 -0.06
H -0.69 -1.13 -2.73 -0.04 -0.09 -0.01 1.90 -0.23 2.03 0.04
H -0.86 -0.93 -1.04 0.05 0.06 -0.07 0.01 -0.84 1.14 0.06
H 1.65 -0.08 -0.09 -0.08 0.07 0.01 4.20 -5.23 2.22 0.34
H 1.63 1.64 -0.54 -0.04 0.06 -0.02 0.84 0.08 -0.13 0.01
H -0.72 1.44 0.42 -0.08 -0.09 0.02 0.25 0.73 -0.60 0.05
H -1.78 1.32 2.54 -0.14 0.08 0.06 1.12 -2.30 -0.73 0.19
H -2.17 -0.49 4.17 -0.05 -0.03 0.00 -1.14 -0.53 0.40 -0.04
H -0.66 -1.33 3.53 0.21 0.03 0.00 -2.54 2.89 0.90 0.22

Sum of the work: 2.89 eV. Energy above the relaxed shape: 2.95 eV

# O=C(O)CC#Cc1ccco1

17
positions, displacements, forces, work
O -1.85 0.62 2.57 -0.01 0.04 -0.02 2.49 -3.15 1.75 0.09
C -1.12 -0.28 3.07 0.01 -0.03 -0.01 -2.99 3.68 -1.85 0.06
O -1.27 -0.71 4.32 -0.02 -0.02 -0.03 -0.46 0.10 0.88 0.01
C 0.02 -0.96 2.41 0.00 0.00 0.02 -0.98 -1.74 -1.90 0.02
C 0.22 -0.57 1.00 0.03 -0.01 -0.01 -0.26 0.19 0.64 0.01
C 0.36 -0.19 -0.13 0.02 0.05 0.02 0.02 -0.37 -0.32 0.01
C 0.46 0.15 -1.50 -0.03 -0.02 -0.01 0.56 0.67 -0.24 0.01
C -0.21 1.07 -2.26 -0.01 0.01 -0.01 0.58 -1.15 0.56 0.01
C 0.38 1.05 -3.52 -0.03 0.00 0.02 2.02 -1.04 -1.46 0.04
C 1.44 0.14 -3.47 0.01 -0.01 -0.01 -1.84 1.57 0.59 0.02
O 1.52 -0.38 -2.21 0.03 0.02 0.01 -0.45 -0.21 -0.12 0.01
H -1.98 -0.19 4.75 0.00 0.01 0.02 0.48 -0.34 -0.53 0.01
H 0.88 -0.75 2.96 -0.04 0.01 -0.01 1.44 0.16 0.99 0.03
H -0.16 -2.08 2.43 0.00 -0.05 -0.04 0.23 1.23 0.23 0.04
H -1.05 1.61 -1.95 -0.01 -0.04 -0.03 -0.90 0.65 0.40 0.01
H 0.15 1.63 -4.41 0.01 0.00 -0.01 -0.15 -0.10 0.28 0.00
H 2.14 -0.19 -4.21 -0.02 0.01 -0.05 0.23 -0.15 0.09 0.01

Sum of the work: 0.40 eV. Energy above the relaxed shape: 0.42 eV

# N#C[C@H]1CN1C(=O)O

12
positions, displacements, forces, work
N -2.47 1.13 2.16 0.00 0.00 0.00 -0.03 0.02 0.03 0.00
C -1.63 0.97 1.38 0.00 0.00 0.00 0.06 -0.09 -0.05 0.00
C -0.56 0.82 0.42 0.00 0.00 0.00 0.04 -0.04 -0.21 0.00
C 0.78 0.31 0.87 0.00 0.00 0.00 0.00 0.06 0.50 0.00
N -0.14 -0.54 0.14 0.00 0.00 0.00 0.36 0.20 2.04 0.00
C 0.19 -0.89 -1.10 0.07 -0.03 0.09 -5.10 2.69 -7.15 0.54
O -0.53 -0.49 -2.13 0.00 0.00 0.00 2.87 -1.56 4.12 0.00
O 1.18 -1.68 -1.27 0.00 0.00 0.00 2.15 -1.51 0.80 0.00
H -0.59 1.50 -0.41 0.00 0.00 0.00 0.00 -0.06 -0.03 0.00
H 1.64 0.69 0.34 0.00 0.00 0.00 -0.02 -0.04 -0.04 0.00
H 0.92 0.05 1.91 0.00 0.00 0.00 0.01 0.06 0.00 0.00
H 1.27 -1.90 -2.20 0.00 0.00 0.00 -0.34 0.26 -0.01 0.00

Sum of the work: 0.54 eV. Energy above the relaxed shape: 0.59 eV

# S=C(NCCl)Nc1ccncc1

20
positions, displacements, forces, work
S -1.93 -1.54 2.46 0.01 0.00 0.00 0.05 0.44 -0.90 0.00
C -1.20 -0.86 1.12 -0.05 0.01 -0.05 4.03 0.40 3.04 0.17
N -1.65 -0.83 -0.13 0.00 -0.02 -0.04 -0.99 -0.52 0.18 0.00
C -2.84 -1.54 -0.44 -0.01 -0.03 0.02 -1.58 0.44 -0.34 0.00
Cl -2.56 -3.25 -0.92 -0.04 -0.01 -0.04 0.16 0.02 0.15 0.01
N 0.19 -0.34 1.38 0.10 -0.02 0.05 -5.50 0.72 -6.58 0.45
C 0.96 0.44 0.49 0.08 0.01 0.05 -9.69 0.74 -0.45 0.40
C 0.37 1.36 -0.43 0.02 0.03 0.05 -2.35 -1.25 1.45 0.01
C 1.17 2.02 -1.26 -0.06 -0.02 0.02 2.89 0.58 -1.20 0.10
N 2.52 1.93 -1.30 -0.04 -0.01 -0.07 2.15 -2.11 3.64 0.16
C 3.09 1.07 -0.23 0.04 -0.01 0.09 -1.90 1.58 -4.43 0.25
C 2.19 0.26 0.47 -0.07 -0.05 -0.05 11.90 -0.95 2.98 0.47
H -1.06 -0.65 -0.92 -0.06 -0.02 -0.08 0.61 0.25 -0.12 0.02
H -3.56 -1.57 0.45 -0.03 -0.05 0.08 1.21 0.24 -1.32 0.08
H -3.26 -1.06 -1.35 0.01 0.01 0.00 -0.08 -0.42 0.78 0.00
H 0.51 -0.53 2.22 0.02 -0.01 -0.02 1.72 -1.20 4.87 0.03
H -0.73 1.54 -0.51 -0.02 0.02 0.04 0.97 -0.20 0.44 0.00
H 0.86 2.71 -1.99 0.02 -0.04 0.01 -0.94 0.50 -0.57 0.02
H 4.21 0.95 -0.25 0.08 -0.05 0.02 -1.46 0.24 0.22 0.06
H 2.70 -0.33 1.34 -0.02 0.05 0.12 -1.18 0.51 -1.86 0.09

Sum of the work: 2.30 eV. Energy above the relaxed shape: 2.36 eV